A relaxed molecule, calculated positions (Å). Atoms in the order of the SMILES, hydrogens last

CP(C)[C@@H]1CC(=O)NC1=O

atom	x (Å)	y (Å)	z (Å)
C1	2.432	0.715	-0.582
P2	0.899	-0.006	-1.277
C3	-0.206	1.460	-1.180
C4	0.272	-0.995	0.180
C5	-1.064	-1.671	-0.152
C6	-2.098	-0.946	0.684
O7	-3.296	-1.058	0.643
N8	-1.405	-0.113	1.545
C9	-0.029	-0.134	1.387
O10	0.748	0.471	2.086
H11	3.178	-0.070	-0.458
H12	2.820	1.433	-1.305
H13	2.264	1.207	0.374
H14	0.080	2.146	-1.977
H15	-0.130	1.982	-0.225
H16	-1.241	1.169	-1.355
H17	1.062	-1.700	0.432
H18	-1.342	-1.614	-1.204
H19	-1.082	-2.722	0.133
H20	-1.860	0.446	2.250